**Calculated conformers (gas phase, atoms numbered as in the SMILES, hydrogens last, ±0.1 kcal/mol)**

**CN(C)[C@]1(CO)C[C@]1(O)S**

| conformer | shape | energy above the lowest (kcal/mol) |
| --- | --- | --- |
| 1 | C1-N2-C4-C5 -54°; N2-C4-C5-O6 81°; C4-C5-O6-H19 64°; C7-C8-O9-H22 -72°; C7-C8-S10-H23 -52°; hydrogen bond O6-H···O9 2.18 Å | 0.00 |
| 2 | C1-N2-C4-C5 -54°; N2-C4-C5-O6 88°; C4-C5-O6-H19 -69°; C7-C8-O9-H22 124°; C7-C8-S10-H23 -52°; hydrogen bond O9-H···O6 2.12 Å | 0.47 |
| 3 | C1-N2-C4-C5 -56°; N2-C4-C5-O6 -163°; C4-C5-O6-H19 -63°; C7-C8-O9-H22 -76°; C7-C8-S10-H23 -48°; hydrogen bond O6-H···O9 2.06 Å | 1.11 |
| 4 | C1-N2-C4-C5 141°; N2-C4-C5-O6 -54°; C4-C5-O6-H19 42°; C7-C8-O9-H22 -86°; C7-C8-S10-H23 60°; hydrogen bond O6-H···N2 2.21 Å | 2.36 |
| 5 | C1-N2-C4-C5 129°; N2-C4-C5-O6 53°; C4-C5-O6-H19 -63°; C7-C8-O9-H22 154°; C7-C8-S10-H23 76° | 2.75 |

**CN(C)[C@]1(CO)C[C@@]1(O)S**

| conformer | shape | energy above the lowest (kcal/mol) |
| --- | --- | --- |
| 1 | C1-N2-C4-C5 72°; N2-C4-C5-O6 76°; C4-C5-O6-H19 79°; C7-C8-O9-H22 -60°; C7-C8-S10-H23 -60°; hydrogen bond O9-H···N2 2.02 Å | 0.00 |
| 2 | C1-N2-C4-C5 71°; N2-C4-C5-O6 71°; C4-C5-O6-H19 169°; C7-C8-O9-H22 -57°; C7-C8-S10-H23 142°; hydrogen bond O9-H···N2 2.04 Å | 0.99 |
| 3 | C1-N2-C4-C5 -49°; N2-C4-C5-O6 -62°; C4-C5-O6-H19 -177°; C7-C8-O9-H22 -61°; C7-C8-S10-H23 -73°; hydrogen bond O9-H···N2 1.98 Å | 1.14 |
| 4 | C1-N2-C4-C5 72°; N2-C4-C5-O6 74°; C4-C5-O6-H19 163°; C7-C8-O9-H22 -59°; C7-C8-S10-H23 -71°; hydrogen bond O9-H···N2 2.03 Å | 1.43 |
| 5 | C1-N2-C4-C5 -84°; N2-C4-C5-O6 -54°; C4-C5-O6-H19 41°; C7-C8-O9-H22 -166°; C7-C8-S10-H23 -74°; hydrogen bond O6-H···N2 2.21 Å | 2.21 |